Computed reaction thermochemistry (gas phase, 298.15 K, ±0.6 kcal/mol):

reaction                                                                             type                                heat of reaction (kcal/mol)
CC(=O)OCC(=O)NCCl + water, O -> CC(=O)OCC(=O)NCO + hydrogen chloride, Cl             exchange of chlorine for hydroxyl   1.1
CC(=O)OCC(=O)NCCl + chlorine, ClCl -> CC(=O)OCC(=O)NC(Cl)Cl + hydrogen chloride, Cl  chlorination of a saturated carbon  -25.4
CC(=O)OCC(=O)NCCl + chlorine, ClCl -> CC(=O)OC(Cl)C(=O)NCCl + hydrogen chloride, Cl  chlorination of a saturated carbon  -26.3
CC(=O)OCC(=O)NCCl + methane, C -> ethyl acetate, CCOC(C)=O + O=CNCCl                 exchange of groups with methane     7.6
CC(=O)OCC(=O)NCCl + water, O -> CC(=O)OCC(=O)O + NCCl                                hydrolysis of the C(=O)-N bond      2.7
CC(=O)OCC(=O)NCCl + water, O -> acetic acid, CC(=O)O + O=C(CO)NCCl                   hydrolysis of the C(=O)-O bond      2.0